Geometry, computed (gas phase, Å, at the energy minimum):

33
C12H20S
H 1.19 -1.74 2.22
C -1.25 1.59 1.45
H -1.61 1.74 2.47
H 2.74 -0.96 1.97
H 2.07 -2.36 0.02
C -0.37 0.36 1.33
H -0.90 -0.47 1.82
H -2.40 -0.81 -0.03
C 1.64 -1.36 0.15
H -0.81 -2.50 -1.92
C -0.42 0.03 -0.18
C 1.04 0.38 1.91
H -0.45 1.90 -1.25
C 1.70 -0.97 1.63
C -1.94 0.11 -0.41
H 1.63 1.19 1.47
C 0.20 -1.35 -0.39
H -0.69 2.49 1.17
H -0.36 -2.04 0.25
H 1.07 1.62 -0.43
H 1.00 0.57 2.98
S -0.02 -0.66 -3.13
C -2.39 1.32 0.44
H -2.57 2.20 -0.19
H 2.27 -0.68 -0.43
H -3.33 1.11 0.95
H -2.20 0.20 -1.46
C 0.92 0.65 -2.33
H 1.94 0.30 -2.18
H 0.97 1.47 -3.05
C 0.28 1.13 -1.02
H 0.95 -2.55 -2.03
C 0.10 -1.90 -1.82
SMILES: C1C[C@H]2CCC[C@@]23CCSC[C@H]3C1

33
C12H20S
C -0.85 -0.68 0.81
C 1.65 1.85 -0.61
H -1.51 -2.42 -0.32
C 0.61 -2.49 0.31
C 0.33 1.36 -0.03
H 0.19 2.86 1.52
S 1.61 1.68 -2.42
H -2.84 -0.20 1.55
H -0.44 1.81 -0.66
H 0.62 -0.03 -3.65
H -2.09 2.40 1.25
H 2.14 -1.15 -0.56
H -1.08 0.20 -1.93
H -1.30 -2.73 1.39
C -0.20 -0.39 -1.68
H 1.03 -3.06 1.13
C 1.33 -1.11 0.16
H -1.72 1.49 2.70
C 0.95 0.00 -2.62
C 0.18 -0.16 -0.21
H -2.48 0.46 -0.03
H 0.59 1.27 2.12
H -0.34 -0.60 1.78
H 0.74 -3.08 -0.60
H 2.50 1.33 -0.18
H 1.78 2.92 -0.44
C -1.53 1.54 1.62
H 1.77 -0.71 -2.52
C -0.02 1.80 1.39
C -2.05 0.25 0.95
H -0.43 -1.43 -1.88
H 1.76 -0.81 1.12
C -0.90 -2.17 0.55
SMILES: C1C[C@H]2CCC[C@@]23CCSC[C@@H]3C1

28
C10H17N
H 2.21 1.14 -1.27
C 1.16 -0.39 -0.16
C -1.31 1.03 -1.45
H 2.85 0.15 1.13
H 0.83 -0.36 3.08
H 0.25 2.36 -2.19
H 1.15 1.77 -0.03
H 0.35 0.71 -2.77
H -1.27 -2.24 1.44
H -1.64 1.72 -0.67
C -0.46 0.32 1.45
H -1.98 1.15 -2.30
H -1.29 -0.00 2.08
C 0.91 0.24 2.18
C -1.24 -0.39 -0.95
H -0.84 -0.99 -1.78
H -2.82 -1.78 -0.80
C -1.09 -1.90 0.43
C 1.22 1.01 -0.82
H -0.70 -2.72 -0.19
C 1.90 -0.39 1.18
H -0.67 1.35 1.16
C 0.14 1.32 -1.88
H 2.13 -1.42 1.47
C -0.29 -0.59 0.22
H 1.52 -1.15 -0.85
N -2.25 -1.19 -0.21
H 1.23 1.23 2.50
SMILES: C1C[C@H]2CCC[C@]23CN[C@H]3C1

28
C10H17N
C -0.01 1.60 1.65
C -0.43 -1.07 -1.73
H -0.86 -2.36 0.59
C 1.86 -0.75 -0.87
C 1.04 -1.50 -1.95
H -0.95 2.49 -0.08
H -0.31 0.93 2.46
C -0.43 -0.38 -0.38
H -0.74 -0.36 -2.50
H -2.04 2.21 1.26
C -1.20 1.78 0.71
H 0.23 2.55 2.12
H 1.38 -1.23 -2.95
C 1.24 1.02 0.95
N -2.05 -0.61 0.99
H 1.17 -2.57 -1.86
H -2.39 0.67 -0.71
H 0.83 1.11 -1.15
H 2.80 -0.35 -1.25
H 1.97 1.82 0.76
C -0.76 -1.30 0.83
H 2.09 -1.42 -0.04
C 0.91 0.34 -0.37
C -1.64 0.47 0.06
H -0.07 -1.19 1.67
H -2.25 -0.29 1.93
H 1.74 0.31 1.61
H -1.13 -1.91 -1.77
SMILES: C1C[C@H]2CCC[C@@]23CN[C@H]3C1

27
C10H16S
C 0.46 -1.82 0.77
C 0.11 -0.34 0.61
C -0.31 1.21 -1.37
H 2.06 0.06 1.63
H 0.64 1.73 -1.53
H 1.48 1.42 0.64
C -0.05 -0.22 -0.90
C 1.39 -2.11 -0.43
H -0.81 1.18 -2.34
C -1.10 0.19 1.41
C -1.99 1.10 0.57
H -0.53 2.62 0.27
H -0.93 -0.83 -1.15
H -1.84 2.69 -0.88
H 1.14 -3.07 -0.89
H 2.04 -0.25 -1.39
C 1.19 -0.94 -1.42
H -2.66 0.47 -0.03
H -2.62 1.70 1.22
C 1.18 0.58 1.25
H 0.92 -2.04 1.73
H 1.08 -1.27 -2.46
S 0.01 1.08 2.57
H 2.44 -2.18 -0.12
C -1.17 2.00 -0.36
H -1.68 -0.58 1.91
H -0.45 -2.41 0.69
SMILES: C1C[C@H]2CCC[C@@]23CS[C@H]3C1

27
C10H16S
H 2.31 -1.33 -0.92
C 0.03 0.17 1.65
C 2.29 -0.05 0.83
H -1.50 -1.82 1.11
C -1.77 -0.79 0.90
H -0.96 -1.60 -1.84
S -1.63 0.21 2.47
H 1.75 1.09 2.62
C -1.50 0.54 -1.87
H 0.84 0.68 -1.02
C 1.34 0.92 1.63
H 0.32 -0.86 1.90
C 1.59 -1.04 -0.16
H -2.52 0.17 -1.98
C 0.41 -0.30 -0.76
C -0.47 -0.63 -1.96
H -1.34 1.26 -2.66
H 1.28 -1.95 0.35
C -1.32 1.21 -0.46
H -2.27 1.51 -0.02
C -0.63 0.07 0.30
H -2.75 -0.74 0.42
H 2.88 -0.63 1.54
H 3.00 0.56 0.26
H 1.24 1.88 1.13
H -0.68 2.09 -0.53
H 0.06 -0.64 -2.91
SMILES: C1C[C@H]2CCC[C@@]23CS[C@@H]3C1